## Calculated effects of one substituent (isolated molecules, 298.15 K, ±0.03 eV)

### Bond dissociation enthalpy

| substituent | molecule | product | bond dissociation enthalpy (eV) |
| --- | --- | --- | --- |
| fluoro | COc1ccc2ccc(F)nc2c1 | COc1ccc2c[c]c(F)nc2c1 + [H] | 4.998 |
| ethyl | CCc1ccc2ccc(OC)cc2n1 | CCc1[c]cc2ccc(OC)cc2n1 + [H] | 4.899 |
| amino | COc1ccc2ccc(N)nc2c1 | COc1ccc2c[c]c(N)nc2c1 + [H] | 4.901 |
| dimethylamino | COc1ccc2ccc(N(C)C)nc2c1 | COc1ccc2c[c]c(N(C)C)nc2c1 + [H] | 4.808 |
| mercapto | COc1ccc2ccc(S)nc2c1 | COc1ccc2c[c]c(S)nc2c1 + [H] | 4.937 |

| substituent | molecule | product | bond dissociation enthalpy (eV) |
| --- | --- | --- | --- |
| phenyl | O=C(Cc1ccccc1)c1ccccc1 | O=[C]c1ccccc1 + [CH2]c1ccccc1 | 3.109 |
| amino | NCC(=O)c1ccccc1 | [CH2]N + O=[C]c1ccccc1 | 3.356 |
| bromo | O=C(CBr)c1ccccc1 | O=[C]c1ccccc1 + [CH2]Br | 3.521 |
| mercapto | O=C(CS)c1ccccc1 | O=[C]c1ccccc1 + [CH2]S | 3.327 |
| methoxy | COCC(=O)c1ccccc1 | [CH2]OC + O=[C]c1ccccc1 | 3.396 |

### Deprotonation enthalpy

| substituent | molecule | product | deprotonation enthalpy (eV) |
| --- | --- | --- | --- |
| aminomethyl | CC(C)(C)c1cccc(NC(=O)CCN)c1 | CC(C)(C)c1cccc(NC(=O)[CH-]CN)c1 | 15.826 |
| acetamido | CC(=O)NCC(=O)Nc1cccc(C(C)(C)C)c1 | CC(=O)N[CH-]C(=O)Nc1cccc(C(C)(C)C)c1 | 15.497 |
| hydroxy | CC(C)(C)c1cccc(NC(=O)CO)c1 | CC(C)(C)c1cccc(NC(=O)[CH-]O)c1 | 15.835 |
| bromo | CC(C)(C)c1cccc(NC(=O)CBr)c1 | CC(C)(C)c1cccc(NC(=O)[CH-]Br)c1 | 15.505 |
| formyl | CC(C)(C)c1cccc(NC(=O)CC=O)c1 | CC(C)(C)c1cccc(NC(=O)[CH-]C=O)c1 | 14.285 |